Calculated positions (Å), a relaxed molecule. Atoms in the order of the SMILES, hydrogens last

NCC(=O)/C=C\[C@H](N)O:

atom x y z
N1 -3.28 1.12 0.72
C2 -2.44 -0.05 0.74
C3 -0.97 0.17 0.44
O4 -0.55 1.29 0.18
C5 -0.11 -1.03 0.48
C6 1.11 -1.11 -0.07
C7 1.82 -0.01 -0.82
N8 2.93 -0.58 -1.52
O9 2.25 1.01 0.07
H10 -2.91 1.81 1.36
H11 -3.24 1.55 -0.19
H12 -2.82 -0.79 0.03
H13 -2.50 -0.53 1.72
H14 -0.53 -1.90 0.97
H15 1.65 -2.05 0.01
H16 1.14 0.42 -1.55
H17 3.38 0.14 -2.07
H18 3.62 -0.91 -0.85
H19 1.45 1.46 0.35